Conformers, computed (isolated molecules, atoms numbered as in the SMILES, hydrogens last, machine-learned potential, ±0.004 eV)

S=C(Nc1ccccc1)NC1CC1

conformer	shape	relative energy (eV)
1	S1-C2-N3-C4 179°; C2-N3-C4-C5 -131°; S1-C2-N10-C11 -5°; C2-N10-C11-C12 154°	0.000
2	S1-C2-N3-C4 178°; C2-N3-C4-C5 -123°; S1-C2-N10-C11 4°; C2-N10-C11-C12 -81°	0.015
3	S1-C2-N3-C4 -1°; C2-N3-C4-C5 -177°; S1-C2-N10-C11 -166°; C2-N10-C11-C12 -81°	0.030
4	S1-C2-N3-C4 -148°; C2-N3-C4-C5 31°; S1-C2-N10-C11 -154°; C2-N10-C11-C12 116°	0.054
5	S1-C2-N3-C4 0°; C2-N3-C4-C5 46°; S1-C2-N10-C11 -5°; C2-N10-C11-C12 152°	0.138

N[C@H](C(=O)NCCF)c1ccco1

conformer	shape	relative energy (eV)
1	H14-N1-C2-C3 -160°; N1-C2-C3-O4 -166°; C2-C3-N5-C6 -178°; C3-N5-C6-C7 80°; N5-C6-C7-F8 65°	0.000
2	H14-N1-C2-C3 -159°; N1-C2-C3-O4 -172°; C2-C3-N5-C6 174°; C3-N5-C6-C7 -85°; N5-C6-C7-F8 -64°	0.003
3	H14-N1-C2-C3 -79°; N1-C2-C3-O4 155°; C2-C3-N5-C6 -172°; C3-N5-C6-C7 71°; N5-C6-C7-F8 62°	0.008
4	H14-N1-C2-C3 79°; N1-C2-C3-O4 24°; C2-C3-N5-C6 -173°; C3-N5-C6-C7 81°; N5-C6-C7-F8 64°	0.025
5	H14-N1-C2-C3 -77°; N1-C2-C3-O4 160°; C2-C3-N5-C6 -174°; C3-N5-C6-C7 80°; N5-C6-C7-F8 180°	0.068

FC(F)Nc1nnns1

conformer	shape	relative energy (eV)
1	F1-C2-N4-C5 -60°; C2-N4-C5-N6 156°	0.000
2	F1-C2-N4-C5 76°; C2-N4-C5-N6 -165°	0.019
3	F1-C2-N4-C5 -56°; C2-N4-C5-N6 -11°	0.175

N/C=C/C(=O)CC(F)F

conformer	shape	relative energy (eV)
1	H10-N1-C2-C3 -168°; C2-C3-C4-O5 0°; C3-C4-C6-C7 130°; C4-C6-C7-F8 173°	0.000
2	H10-N1-C2-C3 -14°; C2-C3-C4-O5 -172°; C3-C4-C6-C7 -100°; C4-C6-C7-F8 70°	0.030
3	H10-N1-C2-C3 162°; C2-C3-C4-O5 -178°; C3-C4-C6-C7 164°; C4-C6-C7-F8 -73°	0.039
4	H10-N1-C2-C3 165°; C2-C3-C4-O5 -1°; C3-C4-C6-C7 -67°; C4-C6-C7-F8 -49°	0.086

NCCC(=O)/C=C\CO

conformer	shape	relative energy (eV)
1	H10-N1-C2-C3 74°; N1-C2-C3-C4 -67°; C2-C3-C4-O5 -3°; C3-C4-C6-C7 160°; C6-C7-C8-O9 71°; hydrogen bond O9-H···O5 1.98 Å	0.000
2	H10-N1-C2-C3 58°; N1-C2-C3-C4 66°; C2-C3-C4-O5 5°; C3-C4-C6-C7 162°; C6-C7-C8-O9 70°; hydrogen bond O9-H···O5 1.98 Å	0.034
3	H10-N1-C2-C3 -61°; N1-C2-C3-C4 66°; C2-C3-C4-O5 3°; C3-C4-C6-C7 -162°; C6-C7-C8-O9 -68°; hydrogen bond O9-H···O5 1.95 Å	0.036
4	H10-N1-C2-C3 69°; N1-C2-C3-C4 176°; C2-C3-C4-O5 -4°; C3-C4-C6-C7 -165°; C6-C7-C8-O9 -68°; hydrogen bond O9-H···O5 1.95 Å	0.063
5	H10-N1-C2-C3 -60°; N1-C2-C3-C4 179°; C2-C3-C4-O5 -1°; C3-C4-C6-C7 -163°; C6-C7-C8-O9 -69°; hydrogen bond O9-H···O5 1.96 Å	0.090

O=C(/C=C\Br)OCC1CCC1

conformer	shape	relative energy (eV)
1	O1-C2-C3-C4 180°; O1-C2-O6-C7 0°; C2-O6-C7-C8 180°; O6-C7-C8-C9 53°	0.000
2	O1-C2-C3-C4 -2°; O1-C2-O6-C7 -2°; C2-O6-C7-C8 -82°; O6-C7-C8-C9 -64°	0.008
3	O1-C2-C3-C4 0°; O1-C2-O6-C7 0°; C2-O6-C7-C8 -179°; O6-C7-C8-C9 174°	0.009
4	O1-C2-C3-C4 1°; O1-C2-O6-C7 0°; C2-O6-C7-C8 180°; O6-C7-C8-C9 53°	0.009
5	O1-C2-C3-C4 1°; O1-C2-O6-C7 2°; C2-O6-C7-C8 94°; O6-C7-C8-C9 -75°	0.015